Bond dissociation enthalpies (computed, gas phase, 298.15 K, some bonds left out, ±1.8 kJ/mol)

NCCC(=O)S

bond	radicals formed	bond dissociation enthalpy (kJ/mol)
N-H	[NH]CCC(=O)S + hydrogen atom ([H])	422
C-H	NC[CH]C(=O)S + hydrogen atom ([H])	393
C-H	N[CH]CC(=O)S + hydrogen atom ([H])	383
S-H	NCCC(=O)[S] + hydrogen atom ([H])	371
C-N	amino radical ([NH2]) + [CH2]CC(=O)S	364
C-C	[CH2]CN + O=[C]S	347
C-C	[CH2]N + [CH2]C(=O)S	330
C-S	NCC[C]=O + sulfanyl radical ([SH])	313

NCCC=O

bond	radicals formed	bond dissociation enthalpy (kJ/mol)
N-H	[NH]CCC=O + hydrogen atom ([H])	422
C-H	NC[CH]C=O + hydrogen atom ([H])	387
C-H	N[CH]CC=O + hydrogen atom ([H])	385
C-H	NCC[C]=O + hydrogen atom ([H])	375
C-N	amino radical ([NH2]) + [CH2]CC=O	362
C-C	[CH2]CN + formyl radical ([CH]=O)	356
C-C	[CH2]N + [CH2]C=O	321

O=C(Br)CB(O)O

bond	radicals formed	bond dissociation enthalpy (kJ/mol)
B-O	O=C(Br)C[B]O + hydroxyl radical ([OH])	630
O-H	[O]B(O)CC(=O)Br + hydrogen atom ([H])	491
C-B	[CH2]C(=O)Br + O[B]O	429
C-H	O=C(Br)[CH]B(O)O + hydrogen atom ([H])	390
C-Br	O=[C]CB(O)O + bromine atom ([Br])	289

O=C(CCF)C1CCC1

bond	radicals formed	bond dissociation enthalpy (kJ/mol)
C-F	[CH2]CC(=O)C1CCC1 + fluorine atom ([F])	470
C-H	O=C(CCF)C1C[CH]C1 + hydrogen atom ([H])	419
C-H	O=C(CCF)C1[CH]CC1 + hydrogen atom ([H])	418
C-H	O=C(C[CH]F)C1CCC1 + hydrogen atom ([H])	417
C-H	O=C([CH]CF)C1CCC1 + hydrogen atom ([H])	392
C-H	O=C(CCF)[C]1CCC1 + hydrogen atom ([H])	377
C-C	[CH2]C(=O)C1CCC1 + [CH2]F	360
C-C	O=[C]CCF + [CH]1CCC1	359
C-C	O=[C]C1CCC1 + [CH2]CF	352

O=C(CCO)CC(F)F

bond	radicals formed	bond dissociation enthalpy (kJ/mol)
C-F	O=C(C[CH]F)CCO + fluorine atom ([F])	507
O-H	[O]CCC(=O)CC(F)F + hydrogen atom ([H])	450
C-H	O=C(CCO)C[C](F)F + hydrogen atom ([H])	428
C-H	O=C(C[CH]O)CC(F)F + hydrogen atom ([H])	407
C-H	O=C([CH]C(F)F)CCO + hydrogen atom ([H])	402
C-O	[CH2]CC(=O)CC(F)F + hydroxyl radical ([OH])	401
C-H	O=C([CH]CO)CC(F)F + hydrogen atom ([H])	391
C-C	[CH2]C(=O)CCO + F[CH]F	370
C-C	O=[C]CC(F)F + [CH2]CO	366
C-C	O=[C]CCO + [CH2]C(F)F	358
C-C	[CH2]C(=O)CC(F)F + [CH2]O	346

O=C(CO)CBr

bond	radicals formed	bond dissociation enthalpy (kJ/mol)
O-H	[O]CC(=O)CBr + hydrogen atom ([H])	450
C-H	O=C([CH]Br)CO + hydrogen atom ([H])	378
C-O	[CH2]C(=O)CBr + hydroxyl radical ([OH])	372
C-C	O=[C]CO + [CH2]Br	347
C-C	O=[C]CBr + [CH2]O	339
C-H	O=C([CH]O)CBr + hydrogen atom ([H])	333
C-Br	[CH2]C(=O)CO + bromine atom ([Br])	257